Calculated conformers (gas phase, atoms numbered as in the SMILES, hydrogens last, machine-learned potential, ±0.1 kcal/mol)

C#CN(O)[C@@H](Cl)[Si@@](C)(CN(C)C)c1ccccn1

conformer  shape                                                                                                                              energy above the lowest (kcal/mol)
1          C2-N3-O4-H20 128°; C2-N3-C5-Cl6 57°; N3-C5-Si7-C8 161°; C5-Si7-C9-N10 -154°; Si7-C9-N10-C11 -72°; hydrogen bond O4-H···N18 1.84 Å  0.00
2          C2-N3-O4-H20 156°; C2-N3-C5-Cl6 77°; N3-C5-Si7-C8 -156°; C5-Si7-C9-N10 -41°; Si7-C9-N10-C11 -60°; hydrogen bond O4-H···N10 1.74 Å  3.63
3          C2-N3-O4-H20 149°; C2-N3-C5-Cl6 69°; N3-C5-Si7-C8 57°; C5-Si7-C9-N10 -146°; Si7-C9-N10-C11 167°; hydrogen bond O4-H···N18 1.92 Å   4.54
4          C2-N3-O4-H20 100°; C2-N3-C5-Cl6 57°; N3-C5-Si7-C8 42°; C5-Si7-C9-N10 -53°; Si7-C9-N10-C11 153°                                     5.66
5          C2-N3-O4-H20 -145°; C2-N3-C5-Cl6 104°; N3-C5-Si7-C8 62°; C5-Si7-C9-N10 -171°; Si7-C9-N10-C11 87°; hydrogen bond O4-H···N18 1.78 Å  5.70

C#CN(O)[C@@H](Cl)[Si@](C)(CN(C)C)c1ccccn1

conformer  shape                                                                                                                              energy above the lowest (kcal/mol)
1          C2-N3-O4-H20 130°; C2-N3-C5-Cl6 60°; N3-C5-Si7-C8 -85°; C5-Si7-C9-N10 47°; Si7-C9-N10-C11 69°; hydrogen bond O4-H···N18 1.81 Å     0.00
2          C2-N3-O4-H20 148°; C2-N3-C5-Cl6 71°; N3-C5-Si7-C8 65°; C5-Si7-C9-N10 71°; Si7-C9-N10-C11 81°; hydrogen bond O4-H···N10 1.80 Å      0.14
3          C2-N3-O4-H20 62°; C2-N3-C5-Cl6 136°; N3-C5-Si7-C8 -75°; C5-Si7-C9-N10 -84°; Si7-C9-N10-C11 59°; hydrogen bond O4-H···N18 1.79 Å    1.44
4          C2-N3-O4-H20 -147°; C2-N3-C5-Cl6 46°; N3-C5-Si7-C8 174°; C5-Si7-C9-N10 -61°; Si7-C9-N10-C11 162°; hydrogen bond O4-H···N10 1.75 Å  1.89
5          C2-N3-O4-H20 60°; C2-N3-C5-Cl6 138°; N3-C5-Si7-C8 -77°; C5-Si7-C9-N10 -33°; Si7-C9-N10-C11 166°; hydrogen bond O4-H···N18 1.79 Å   1.99

C#CN(O)[C@@]1(NC(C)=O)[C@@H](P(C)C)C[C@@H]2COCN[C@@]2(C=C)[C@H]1Cl

conformer  shape                                                                                                                                                                                                                                                                                                                                  energy above the lowest (kcal/mol)
1          C2-N3-O4-H26 -127°; C2-N3-C5-N6 -59°; N3-C5-N6-C7 94°; C5-N6-C7-C8 -165°; C5-C10-P11-C12 -152°; N3 on C5 equatorial; N6 on C5 axial; P11 on C10 axial; C16 on C15 equatorial; N19 on C20 equatorial; C21 on C20 axial; Cl24 on C23 axial; C14 on C15 equatorial; C21 on C20 axial; C23 on C20 equatorial                               0.00
2          C2-N3-O4-H26 -75°; C2-N3-C5-N6 53°; N3-C5-N6-C7 49°; C5-N6-C7-C8 176°; C5-C10-P11-C12 -148°; N3 on C5 equatorial; N6 on C5 axial; P11 on C10 axial; C16 on C15 equatorial; N19 on C20 equatorial; C21 on C20 axial; Cl24 on C23 axial; C14 on C15 equatorial; C21 on C20 axial; C23 on C20 equatorial; hydrogen bond O4-H···O9 1.65 Å  0.65
3          C2-N3-O4-H26 -76°; C2-N3-C5-N6 53°; N3-C5-N6-C7 52°; C5-N6-C7-C8 173°; C5-C10-P11-C12 -149°; N3 on C5 equatorial; N6 on C5 axial; P11 on C10 axial; C16 on C15 equatorial; N19 on C20 equatorial; C21 on C20 axial; Cl24 on C23 axial; C14 on C15 equatorial; C21 on C20 axial; C23 on C20 equatorial; hydrogen bond O4-H···O9 1.65 Å  0.69
4          C2-N3-O4-H26 -67°; C2-N3-C5-N6 37°; N3-C5-N6-C7 44°; C5-N6-C7-C8 -172°; C5-C10-P11-C12 -164°; hydrogen bond O4-H···O9 1.77 Å                                                                                                                                                                                                           5.36
5          C2-N3-O4-H26 -115°; C2-N3-C5-N6 47°; N3-C5-N6-C7 176°; C5-N6-C7-C8 178°; C5-C10-P11-C12 -70°                                                                                                                                                                                                                                           7.18

C#CN(O)[C@H]1CC[C@@H](C(F)F)CC1

conformer  shape                                                                                          energy above the lowest (kcal/mol)
1          C2-N3-O4-H15 107°; C2-N3-C5-C6 -174°; C7-C8-C9-F10 -177°; N3 on C5 axial; C9 on C8 equatorial  0.00
2          C2-N3-O4-H15 106°; C2-N3-C5-C6 62°; C7-C8-C9-F10 -60°; N3 on C5 axial; C9 on C8 equatorial     2.15
3          C2-N3-O4-H15 107°; C2-N3-C5-C6 -62°; C7-C8-C9-F10 58°; N3 on C5 axial; C9 on C8 equatorial     2.71
4          C2-N3-O4-H15 -105°; C2-N3-C5-C6 167°; C7-C8-C9-F10 -177°; N3 on C5 axial; C9 on C8 equatorial  2.80
5          C2-N3-O4-H15 112°; C2-N3-C5-C6 68°; C7-C8-C9-F10 -172°                                         4.73